Geometry of C[S@@](=O)CC(=C=O)c1ccccc1, C10H10O2S, calculated (isolated molecules, Å, at the energy minimum)

23
C10H10O2S
H -3.17 1.31 -1.22
H -2.40 1.30 0.39
H 3.38 2.43 0.95
C 0.84 0.24 1.43
C -0.07 -2.10 -1.24
C 1.78 1.22 1.71
H -1.82 -2.53 0.77
H 3.22 1.48 -1.34
O -2.82 -1.52 -1.73
H 0.20 -0.12 2.22
C 0.73 -0.30 0.14
C 2.65 1.67 0.72
C -0.27 -1.34 -0.16
H -1.46 0.83 -1.06
C -2.44 0.82 -0.58
H -1.55 -0.96 1.52
O 0.18 -2.78 -2.14
H 1.53 -0.21 -1.86
C -1.56 -1.49 0.57
S -2.98 -0.88 -0.40
C 1.61 0.17 -0.85
C 2.56 1.14 -0.56
H 1.84 1.62 2.71

Rotational constants (GHz): 1.231, 0.473, 0.400